Computed deprotonation enthalpy by substituent (gas phase, 298.15 K, ±0.02 eV):

{"substituent": "methylsulfonyl", "molecule": "CS(=O)(=O)NC(B(O)O)C(=O)O", "product": "CS(=O)(=O)[N-]C(B(O)O)C(=O)O", "deprotonation_enthalpy_ev": 13.945}
{"substituent": "acetyl", "molecule": "CC(=O)NC(B(O)O)C(=O)O", "product": "CC(=O)[N-]C(B(O)O)C(=O)O", "deprotonation_enthalpy_ev": 14.213}
{"substituent": "formyl", "molecule": "O=CNC(B(O)O)C(=O)O", "product": "O=C[N-]C(B(O)O)C(=O)O", "deprotonation_enthalpy_ev": 14.225}
{"substituent": "2-thienyl", "molecule": "O=C(O)C(Nc1cccs1)B(O)O", "product": "O=C(O)C([N-]c1cccs1)B(O)O", "deprotonation_enthalpy_ev": 14.362}
{"substituent": "trifluoromethoxy", "molecule": "O=C(O)C(NOC(F)(F)F)B(O)O", "product": "O=C(O)C([N-]OC(F)(F)F)B(O)O", "deprotonation_enthalpy_ev": 15.133}
{"substituent": "mercapto", "molecule": "O=C(O)C(NS)B(O)O", "product": "O=C(O)C([N-]S)B(O)O", "deprotonation_enthalpy_ev": 15.405}